Electron affinities of radicals (computed, gas phase, 298.15 K, machine-learned potential, ±2 kJ/mol):

| radical | anion | electron affinity (kJ/mol) |
| --- | --- | --- |
| O=C[CH]NC(=O)OCCc1ccccc1 | O=C[CH-]NC(=O)OCCc1ccccc1 | 179 |
| O=CCNC(=O)O[CH]C(=O)O | O=CCNC(=O)O[CH-]C(=O)O | 187 |
| O=C[CH]NC(=O)OCCO | O=C[CH-]NC(=O)OCCO | 200 |
| O=C[CH]NC(=O)OCC=O | O=C[CH-]NC(=O)OCC=O | 202 |
| [O]CCOC(=O)NCC=O | O=CCNC(=O)OCC[O-] | 248 |
| O=C[CH]OC(=O)NCC=O | O=C[CH-]OC(=O)NCC=O | 251 |
| O=C[CH]NC(=O)OCC(=O)O | O=C[CH-]NC(=O)OCC(=O)O | 252 |
| O=CC[N]C(=O)OCCc1ccccc1 | O=CC[N-]C(=O)OCCc1ccccc1 | 317 |
| O=CC[N]C(=O)OCCO | O=CC[N-]C(=O)OCCO | 323 |
| O=CC[N]C(=O)OCC=O | O=CC[N-]C(=O)OCC=O | 337 |
| O=CC[N]C(=O)OCC(=O)O | O=CC[N-]C(=O)OCC(=O)O | 360 |
| [O]C(=O)COC(=O)NCC=O | O=CCNC(=O)OCC(=O)[O-] | 390 |